Calculated positions (Å), displacements from the relaxed shape (Å), forces (eV/Å, ±0.009) and work on the way back, half of force times distance (eV), a distorted molecule. Atoms in the order of the SMILES, hydrogens last

# O=[N+]([O-])/C=C/[C@@H]1C[C@H]1CO

atom,x (Å),y (Å),z (Å),dx (Å),dy (Å),dz (Å),Fx (eV/Å),Fy (eV/Å),Fz (eV/Å),work (eV)
O1,-1.037,-3.835,1.123,-0.005,0.046,0.080,-0.439,2.263,-2.452,0.045
N2,-1.422,-3.096,0.105,0.063,0.096,-0.036,-3.130,-9.024,3.386,0.593
O3,-2.356,-3.566,-0.623,0.048,-0.048,-0.023,1.916,1.952,0.627,0.008
C4,-0.883,-1.920,-0.089,0.030,-0.043,0.018,1.217,4.347,-1.677,0.090
C5,0.117,-1.439,0.641,0.024,-0.011,0.005,-0.274,1.805,-0.279,0.014
C6,0.704,-0.050,0.521,-0.008,0.049,0.022,1.269,-2.827,-1.324,0.089
C7,0.025,1.120,1.011,0.013,0.018,-0.096,-1.340,1.492,5.618,0.265
C8,0.126,1.028,-0.383,-0.014,0.060,0.000,-1.165,-1.465,-2.548,0.036
C9,1.097,1.905,-1.089,0.012,0.023,0.018,-3.707,0.442,-2.512,0.040
O10,0.491,3.203,-1.377,-0.006,0.068,0.029,0.387,-0.760,0.422,0.021
H11,-1.377,-1.422,-0.892,0.020,-0.045,0.035,0.084,0.482,-0.435,0.018
H12,0.398,-2.062,1.443,-0.070,0.021,0.030,0.782,-0.551,0.800,0.021
H13,1.797,-0.102,0.546,0.009,-0.003,-0.065,-0.377,0.311,0.225,0.009
H14,0.590,1.807,1.636,-0.045,-0.022,0.027,0.288,0.208,-0.524,0.016
H15,-0.897,0.925,1.571,0.058,-0.003,0.018,0.007,0.060,-0.726,0.006
H16,-0.837,0.703,-0.855,-0.069,-0.033,0.067,1.224,0.704,-0.085,0.057
H17,1.920,2.028,-0.521,-0.074,0.019,-0.012,2.932,0.379,1.883,0.116
H18,1.343,1.460,-2.050,-0.031,0.004,0.016,0.173,0.254,-0.052,0.003
H19,0.123,3.519,-0.539,-0.037,0.013,0.049,0.154,-0.073,-0.345,0.012

Sum of the work: 1.458 eV. Energy above the relaxed shape: 1.387 eV